Bonds broken and formed, calculated (isolated molecules, 298.15 K, bond dissociation enthalpies in kJ/mol, ±2 kJ/mol)

FC(F)(F)c1ccncc1Cl + hydrogen bromide, Br -> FC(F)(F)c1cc(Br)ncc1Cl + hydrogen, [H][H]
Broken: C-H in FC(F)(F)c1ccncc1Cl 455.8, Br-H in hydrogen bromide, Br 364.7
Formed: C-Br in FC(F)(F)c1cc(Br)ncc1Cl 324.6, H-H in hydrogen, [H][H] 435.4
ΔH = 820.5 - 760.0 = 60.5 kJ/mol

COCC(O)COP(=O)(OC)OC + hydrogen, [H][H] -> COCCO + trimethyl phosphate, COP(=O)(OC)OC
Broken: C-C in COCC(O)COP(=O)(OC)OC 371.0, H-H in hydrogen, [H][H] 435.4
Formed: C-H in COCCO 397.9, C-H in trimethyl phosphate, COP(=O)(OC)OC 417.6
ΔH = 806.4 - 815.5 = -9.1 kJ/mol

C#CC1CCCC1C(C)(C)C + hydrogen, [H][H] -> isobutane, CC(C)C + ethynylcyclopentane, C#CC1CCCC1
Broken: C-C in C#CC1CCCC1C(C)(C)C 349.6, H-H in hydrogen, [H][H] 435.4
Formed: C-H in isobutane, CC(C)C 404.9, C-H in ethynylcyclopentane, C#CC1CCCC1 408.5
ΔH = 785.0 - 813.4 = -28.4 kJ/mol